Conformers, computed (isolated molecules, atoms numbered as in the SMILES, hydrogens last, from a machine-learned potential, ±0.1 kcal/mol)

**NS(=O)(=O)[C@H]1COC[C@@H]2COCCC[C@@H]21**

conformer	shape	ΔE (kcal/mol)
1	H16-N1-S2-O3 6°; N1-S2-C5-C6 50°; S2 on C5 equatorial; C10 on C9 axial; C14 on C15 equatorial	0.00
2	H16-N1-S2-O3 -125°; N1-S2-C5-C6 -74°; S2 on C5 equatorial; C10 on C9 axial; C14 on C15 equatorial	0.38
3	H16-N1-S2-O3 -129°; N1-S2-C5-C6 158°; S2 on C5 equatorial; C10 on C9 axial; C14 on C15 equatorial	0.75
4	H16-N1-S2-O3 -1°; N1-S2-C5-C6 51°; S2 on C5 equatorial; C10 on C9 axial; C14 on C15 equatorial	1.42
5	H16-N1-S2-O3 -135°; N1-S2-C5-C6 158°; S2 on C5 equatorial; C10 on C9 axial; C14 on C15 equatorial	1.65

**NS(=O)(=O)[C@H]1CS[C@](C(F)(F)F)(S(N)(=O)=O)C[C@H]1Cl**

conformer	shape	ΔE (kcal/mol)
1	H20-N1-S2-O3 24°; N1-S2-C5-C6 -48°; S7-C8-C9-F10 166°; S7-C8-S13-N14 44°; C8-S13-N14-H25 -128°; S2 on C5 equatorial; C9 on C8 axial; S13 on C8 equatorial; Cl19 on C18 axial	0.00
2	H20-N1-S2-O3 -22°; N1-S2-C5-C6 161°; S7-C8-C9-F10 52°; S7-C8-S13-N14 43°; C8-S13-N14-H25 105°	0.06
3	H20-N1-S2-O3 -146°; N1-S2-C5-C6 -171°; S7-C8-C9-F10 176°; S7-C8-S13-N14 46°; C8-S13-N14-H25 -65°	0.36
4	H20-N1-S2-O3 -108°; N1-S2-C5-C6 -52°; S7-C8-C9-F10 57°; S7-C8-S13-N14 47°; C8-S13-N14-H25 -108°	1.01
5	H20-N1-S2-O3 -143°; N1-S2-C5-C6 71°; S7-C8-C9-F10 176°; S7-C8-S13-N14 46°; C8-S13-N14-H25 70°	1.29